Geometry of COc1ccc(-c2ccc(N(C)C)o2)cc1, C13H15NO2, computed (isolated molecules, Å, at the energy minimum):

31
COc1ccc(-c2ccc(N(C)C)o2)cc1 C13H15NO2
C -2.3002 1.0137 5.1029
O -1.6215 -0.1791 4.7647
C -1.1049 -0.2546 3.5082
C -1.1804 0.7587 2.5600
C -0.6112 0.5702 1.3008
C 0.0323 -0.6185 0.9683
C 0.6214 -0.8219 -0.3433
C 1.2358 -1.8718 -0.9483
C 1.5644 -1.4584 -2.2807
C 1.1351 -0.1689 -2.3812
N 1.2362 0.7874 -3.3711
C 1.7972 0.2735 -4.6034
C 0.0429 1.5962 -3.5771
O 0.5588 0.2357 -1.2221
C 0.0996 -1.6285 1.9396
C -0.4589 -1.4524 3.1886
H -1.6327 1.8760 5.0551
H -3.1549 1.1805 4.4450
H -2.6482 0.8819 6.1218
H -1.6707 1.6942 2.7798
H -0.6716 1.3636 0.5702
H 1.4180 -2.8374 -0.5105
H 2.0432 -2.0385 -3.0477
H 2.7681 -0.1750 -4.4052
H 1.9326 1.1017 -5.2949
H 1.1502 -0.4774 -5.0752
H -0.2968 1.9965 -2.6277
H -0.7710 1.0170 -4.0305
H 0.2954 2.4240 -4.2357
H 0.5992 -2.5599 1.7110
H -0.4072 -2.2284 3.9388

Rotational constants (GHz): 1.641, 0.218, 0.194